**Conformers of C=C/C=C(/C(=O)CC=C)c1ccncc1 (calculated, isolated molecules, atoms numbered as in the SMILES, hydrogens last, machine-learned potential, ±0.004 eV)**

| conformer | shape | energy above the lowest (eV) |
| --- | --- | --- |
| 1 | C1-C2-C3-C4 179°; C3-C4-C5-O6 -9°; C4-C5-C7-C8 -76°; C5-C7-C8-C9 118°; C3-C4-C10-C11 114° | 0.000 |
| 2 | C1-C2-C3-C4 179°; C3-C4-C5-O6 -10°; C4-C5-C7-C8 109°; C5-C7-C8-C9 -126°; C3-C4-C10-C11 114° | 0.009 |
| 3 | C1-C2-C3-C4 179°; C3-C4-C5-O6 -7°; C4-C5-C7-C8 -173°; C5-C7-C8-C9 129°; C3-C4-C10-C11 -77° | 0.015 |
| 4 | C1-C2-C3-C4 -180°; C3-C4-C5-O6 1°; C4-C5-C7-C8 -178°; C5-C7-C8-C9 132°; C3-C4-C10-C11 -93° | 0.018 |
| 5 | C1-C2-C3-C4 -179°; C3-C4-C5-O6 14°; C4-C5-C7-C8 66°; C5-C7-C8-C9 105°; C3-C4-C10-C11 -117° | 0.029 |